# Car of single atoms of Cl, Na and O, Na7Cl15O3, calculated

Start (Å):
O -5.21 0.13 -0.03
Na -3.09 -0.09 0.02
Cl -0.89 0.01 -0.03
Cl 1.25 -0.03 0.02
O 3.57 0.05 -0.13
Cl 5.70 -0.07 0.14
Cl 7.42 0.47 0.03
O 7.45 2.68 -0.02
Cl 5.54 2.94 0.11
Na 3.60 3.27 -0.12
Cl 2.55 5.15 0.07
Cl 0.95 6.00 0.00
Cl -1.37 5.95 0.01
Na -3.12 5.53 0.03
Cl -4.19 3.56 0.00
Na -6.08 3.06 -0.01
Na -7.53 2.28 -0.04
Cl -2.36 -2.15 0.01
Cl -6.59 -2.18 0.06
Na -5.57 -4.07 0.10
Na -3.49 -4.07 0.04
Cl 6.52 -2.23 0.05
Cl 2.28 -2.16 0.01
Cl 3.58 -4.07 0.06
Cl 5.64 -3.98 0.04

Relaxed: Na7Cl15O3
Energy released: 3458 kJ/mol, ±2%

Heated to 2200 K, 1.5 ps at each temperature: Na7Cl7O, 2 ClO and 3 Cl2

---

# House of single atoms of Si, Si16

Start (Å):
Si (-4.83, -0.03, -0.20); Si (-2.58, -0.03, 0.02); Si (-0.34, 0.07, 0.11); Si (1.98, 0.08, -0.00); Si (4.27, 0.13, -0.00); Si (4.91, 1.68, 0.05); Si (4.81, 3.95, 0.04); Si (4.72, 6.20, 0.04); Si (3.36, 7.91, 0.03); Si (1.82, 9.56, 0.03); Si (0.11, 11.01, -0.02); Si (-1.40, 9.93, -0.02); Si (-2.98, 8.34, -0.11); Si (-4.53, 6.66, 0.09); Si (-4.84, 4.53, 0.08); Si (-4.92, 2.25, -0.02)

Relaxed: Si16
Energy released: 23.9 eV, ±2%

Relaxed positions (Å):
Si (-3.55, 3.49, 0.61); Si (-1.19, 2.97, 0.56); Si (0.85, 2.29, 1.69); Si (1.41, 2.13, -0.71); Si (0.68, 2.36, -2.95); Si (1.61, 4.40, -1.93); Si (2.26, 4.01, 0.40); Si (3.58, 5.79, 1.04); Si (1.41, 6.46, 1.37); Si (0.36, 7.71, -0.36); Si (-1.94, 6.95, 0.04); Si (-2.25, 5.18, 1.52); Si (0.03, 4.61, 2.00); Si (-0.06, 5.33, -0.39); Si (-0.93, 3.50, -1.70); Si (-2.73, 5.05, -1.07)

---

# Pair of linked rings of single atoms of H and O, H10O13

Start (Å):
O 2.03 0.02 0.03
O 0.95 1.66 -0.03
O -0.03 2.00 -0.02
H -1.10 1.84 -0.01
O -1.70 1.00 -0.06
H -1.89 -0.06 -0.05
H -1.72 -0.98 -0.09
O -0.96 -1.88 0.03
H -0.15 -1.98 0.04
O 0.95 -1.69 -0.08
O 1.67 -1.06 0.02
O 4.10 -0.10 0.04
O 3.76 -0.05 1.13
H 2.99 -0.06 1.65
O 2.09 0.01 1.94
H 1.13 0.10 1.70
O 0.34 -0.01 0.95
H 0.15 -0.05 0.01
H 0.33 -0.06 -0.97
O 1.07 0.03 -1.81
O 2.17 -0.02 -2.00
H 3.05 0.01 -1.72
H 3.72 0.03 -0.97

Relaxed: H2O2, O3, 3 H2O, HO2, O2 and HO
Energy released: 4426 kJ/mol, ±2%

---

# Spiral of single atoms of O, O29

Start (Å):
O -0.24 0.67 0.13
O -1.21 -0.03 -0.04
O -0.87 -1.17 -0.04
O 0.03 -1.69 0.02
O 1.28 -1.45 -0.06
O 2.01 -0.59 0.07
O 2.28 0.48 0.03
O 1.87 1.63 0.04
O 1.05 2.36 -0.04
O -0.03 2.78 -0.09
O -1.10 2.66 -0.02
O -2.07 2.17 0.05
O -2.98 1.23 -0.03
O -3.32 0.26 0.06
O -3.17 -1.03 0.00
O -2.96 -2.04 0.07
O -2.17 -2.92 0.00
O -1.22 -3.50 0.02
O -0.13 -3.84 0.09
O 0.97 -3.90 -0.10
O 2.11 -3.53 0.06
O 2.91 -2.84 0.05
O 3.85 -2.01 -0.01
O 4.33 -0.92 -0.01
O 4.27 0.21 -0.08
O 4.39 1.26 -0.08
O 4.01 2.54 -0.04
O 3.24 3.27 0.01
O 2.45 4.17 -0.01

Relaxed: 3 O3 and 10 O2 (oxygen)
Energy released: 13134 kJ/mol, ±2%

Relaxed positions (Å):
O -0.77 1.20 1.04
O -1.94 1.43 0.89
O -1.05 -1.97 -0.07
O 0.04 -1.60 -0.42
O 3.10 -2.47 -0.92
O 3.04 -2.15 0.31
O 3.71 -1.13 0.67
O 1.82 0.84 -0.71
O 1.68 1.97 -1.12
O -1.18 3.51 -1.41
O -1.79 4.46 -0.83
O -1.59 4.61 0.41
O -4.48 3.03 -0.07
O -5.00 1.95 0.10
O -3.91 -1.03 0.45
O -5.09 -1.29 0.47
O -3.40 -4.15 0.06
O -2.46 -4.89 0.23
O 0.97 -4.52 0.65
O 0.69 -4.93 -0.46
O 3.74 -6.07 0.15
O 4.33 -5.10 0.59
O 6.19 -2.77 -0.10
O 6.88 -1.77 -0.13
O 5.76 1.21 -0.14
O 4.75 1.87 -0.07
O 2.74 4.28 0.69
O 1.55 4.66 0.47
O 1.28 5.07 -0.70

Heated to 2200 K, 1.5 ps at each temperature: 2 O3, 11 O2 and O

---

# Star of single atoms of Br and K, K10Br10

Start (Å):
K -1.05 8.49 -0.02
Br -2.06 5.38 -0.06
K -3.19 2.11 0.05
Br -4.16 -1.15 0.00
K -5.33 -4.33 -0.04
Br -6.33 -7.56 0.01
K -3.08 -6.66 -0.00
Br -0.22 -4.74 -0.01
K 2.32 -2.62 -0.03
Br 5.15 -0.73 0.01
K 7.80 1.27 0.02
Br 10.54 3.14 0.09
K 5.09 3.50 0.10
Br 1.62 3.67 -0.02
K -5.00 3.66 -0.01
Br -8.43 3.57 -0.07
K -7.86 1.29 0.05
Br 3.12 -6.64 0.05
K 5.87 -8.73 -0.08
Br 5.19 -4.24 0.00

Relaxed: K10Br10
Energy released: 418 kcal/mol, ±2%

Heated to 2200 K, 1.5 ps at each temperature: K6Br5, K2Br3 and K2Br2

---

# Star of single atoms of Si, Si21

Start (Å):
Si (0.07, 6.66, 0.06); Si (-0.62, 4.71, 0.04); Si (-1.13, 2.94, 0.03); Si (-1.76, 1.24, 0.02); Si (-2.35, -0.56, 0.07); Si (-2.88, -2.55, 0.02); Si (-3.41, -4.20, 0.00); Si (-1.79, -3.79, -0.07); Si (-0.19, -2.76, -0.03); Si (1.38, -1.63, 0.03); Si (2.83, -0.44, -0.03); Si (4.37, 0.69, -0.01); Si (5.99, 1.92, 0.07); Si (2.79, 2.10, -0.02); Si (0.97, 2.06, -0.05); Si (-2.90, 2.10, -0.03); Si (-4.71, 2.11, 0.03); Si (-4.27, 0.70, 0.04); Si (1.77, -3.76, -0.01); Si (3.26, -4.86, -0.02); Si (2.93, -2.44, 0.14)

Relaxed: Si21
Energy released: 76.2 eV, ±2%

Relaxed positions (Å):
Si (3.06, 3.98, -1.30); Si (0.93, 3.17, -0.90); Si (-1.29, 3.56, -0.33); Si (0.20, 0.35, 1.50); Si (-0.27, -1.59, 2.68); Si (-2.52, -3.56, 0.23); Si (-3.36, -3.23, -2.02); Si (-3.16, -1.31, -0.86); Si (-1.08, -2.47, -1.87); Si (0.00, -0.51, -1.17); Si (2.31, -0.76, -1.79); Si (2.52, 1.51, -1.17); Si (4.42, 2.39, -0.06); Si (2.37, 2.69, 0.96); Si (0.00, 2.75, 1.61); Si (-1.35, 1.23, -0.20); Si (-3.35, 0.38, 0.74); Si (-2.25, -1.55, 1.51); Si (-0.20, -2.69, 0.36); Si (1.53, -3.07, 1.81); Si (1.84, -1.04, 0.53)